# Conformers, calculated (isolated molecules, atoms numbered as in the SMILES, hydrogens last, ±0.4 kJ/mol)

## CO[C@H](O)Cc1ccc(C)cc1

conformer: shape, relative energy (kJ/mol)
- 1: C1-O2-C3-O4 -62°; O2-C3-O4-H17 -72°; O2-C3-C5-C6 69°; C3-C5-C6-C7 -80°, 0.0
- 2: C1-O2-C3-O4 -69°; O2-C3-O4-H17 -63°; O2-C3-C5-C6 -68°; C3-C5-C6-C7 -98°, 4.8
- 3: C1-O2-C3-O4 -65°; O2-C3-O4-H17 -64°; O2-C3-C5-C6 -174°; C3-C5-C6-C7 83°, 7.7
- 4: C1-O2-C3-O4 -63°; O2-C3-O4-H17 -67°; O2-C3-C5-C6 -164°; C3-C5-C6-C7 -31°, 11.2
- 5: C1-O2-C3-O4 66°; O2-C3-O4-H17 63°; O2-C3-C5-C6 -163°; C3-C5-C6-C7 -82°, 11.6

## COC(=S)CCc1ccccc1

- 1: C1-O2-C3-S4 2°; O2-C3-C5-C6 105°; C3-C5-C6-C7 -58°; C5-C6-C7-C8 -78°, 0.0
- 2: C1-O2-C3-S4 -1°; O2-C3-C5-C6 -59°; C3-C5-C6-C7 -58°; C5-C6-C7-C8 -79°, 2.6
- 3: C1-O2-C3-S4 0°; O2-C3-C5-C6 80°; C3-C5-C6-C7 -179°; C5-C6-C7-C8 89°, 2.7

## CC(C)N1CCN(N(C)C)CC1

- 1: C1-C2-N4-C5 -179°; C6-N7-N8-C9 65°; C2 on N4 equatorial; N8 on N7 axial, 0.0
- 2: C1-C2-N4-C5 -180°; C6-N7-N8-C9 -42°; C2 on N4 equatorial; N8 on N7 axial, 0.9
- 3: C1-C2-N4-C5 178°; C6-N7-N8-C9 -151°, 11.0
- 4: C1-C2-N4-C5 74°; C6-N7-N8-C9 -47°, 13.5
- 5: C1-C2-N4-C5 66°; C6-N7-N8-C9 -48°, 14.4

## COC(=O)CC(=O)Cc1ccc(C)cc1

- 1: C1-O2-C3-O4 0°; O2-C3-C5-C6 -175°; C3-C5-C6-O7 -126°; C5-C6-C8-C9 42°; C6-C8-C9-C10 -106°, 0.0
- 2: C1-O2-C3-O4 0°; O2-C3-C5-C6 -118°; C3-C5-C6-O7 115°; C5-C6-C8-C9 -62°; C6-C8-C9-C10 -76°, 0.7
- 3: C1-O2-C3-O4 0°; O2-C3-C5-C6 -149°; C3-C5-C6-O7 116°; C5-C6-C8-C9 -51°; C6-C8-C9-C10 100°, 0.7
- 4: C1-O2-C3-O4 -4°; O2-C3-C5-C6 -38°; C3-C5-C6-O7 104°; C5-C6-C8-C9 65°; C6-C8-C9-C10 -97°, 3.7
- 5: C1-O2-C3-O4 -4°; O2-C3-C5-C6 -82°; C3-C5-C6-O7 0°; C5-C6-C8-C9 -62°; C6-C8-C9-C10 -63°, 4.4

## CC(C)c1cc(Br)cc(-c2ccccc2)c1

- 1: C1-C2-C4-C5 -63°; C8-C9-C10-C11 -39°, 0.0
- 2: C1-C2-C4-C5 117°; C8-C9-C10-C11 141°, 0.1

## C1CC[C@]23CCCC[C@@H]2OCNC[C@H]3C1

- 1: C5 on C4 axial; C9 on C4 equatorial; C13 on C14 equatorial; C3 on C4 axial; C14 on C4 equatorial; O10 on C9 equatorial, 0.0
- 2: differs in other angles, 13.3
- 3: differs in other angles, 17.2
- 4: differs in other angles, 30.3